**Enthalpies of isomers, computed (gas phase, 298.15 K, ±1.5 kJ/mol)**

C12H12O3:

isomer: relative enthalpy (kJ/mol)
- O=C[C@H](/C=C\Oc1ccccc1)[C@H]1CO1: 0
- O=C[C@H](/C=C\Oc1ccccc1)[C@@H]1CO1: 2
- O=C[C@H](/C=C/Oc1ccccc1)[C@@H]1CO1: 6
- O=C[C@H](/C=C/Oc1ccccc1)[C@H]1CO1: 6

C12H21F2NO:

- OCC[C@H]1CCC[C@@H](C(F)F)[C@H]2CNC[C@H]12: 0
- OCC[C@H]1CCC[C@H](C(F)F)[C@@H]2CNC[C@@H]12: 1
- OCC[C@H]1CCC[C@H](C(F)F)[C@H]2CNC[C@@H]12: 4
- OCC[C@H]1CCC[C@H](C(F)F)[C@@H]2CNC[C@H]12: 7

C6H8N2O2:

- CCc1cc(=O)[nH]c(=O)[nH]1: 0
- N#C[C@H]1CC(=O)N(CO)C1: 127
- N#C[C@H]1C[C@H](CN)OC1=O: 141
- N#C[C@H]1C[C@H](CN)C(=O)O1: 149
- C=C(C)N(CC#N)C(=O)O: 157
- C=C/C=C(\N)C(=O)C(N)=O: 168
- N#CN1C[C@H](CO)CC1=O: 170
- CN(C)C(=O)C(=O)CC#N: 182
- N#CCC(=O)CC(=O)CN: 184
- CN(C)C(=O)CC(=O)C#N: 200
- N#CC(=O)CCC(=O)CN: 206
- CON1C[C@H](C#N)CC1=O: 316

C6H8N2O3:

- N#CCC[C@H](C(N)=O)C(=O)O: 0
- CC(=O)CC(=O)/N=C/C(N)=O: 92
- COc1cc(NC(C)=O)no1: 229